## Calculated bond lengths and angles of C=C[C@@H]1C[C@H](C(=O)O)C(=O)O1 (gas phase, atoms numbered as in the SMILES, hydrogens last)

| bond | length (Å) |
| --- | --- |
| C1=C2 | 1.331 |
| C2-C3 | 1.486 |
| C3-C4 | 1.528 |
| C4-C5 | 1.518 |
| C5-C6 | 1.522 |
| C6=O7 | 1.199 |
| C6-O8 | 1.332 |
| C5-C9 | 1.516 |
| C9=O10 | 1.205 |
| C9-O11 | 1.335 |
| O11-C3 | 1.460 |

| angle | value (degrees) |
| --- | --- |
| C1-C2-C3 | 122.9 |
| C2-C3-C4 | 114.9 |
| C2-C3-O11 | 108.8 |
| C4-C3-O11 | 104.5 |
| C3-C4-C5 | 102.2 |
| C4-C5-C6 | 115.3 |
| C4-C5-C9 | 102.9 |
| C6-C5-C9 | 114.7 |
| C5-C6-O7 | 121.4 |
| C5-C6-O8 | 115.9 |
| O7-C6-O8 | 122.7 |
| C5-C9-O10 | 126.7 |
| C5-C9-O11 | 110.1 |
| O10-C9-O11 | 123.2 |